Calculated conformers (isolated molecules, atoms numbered as in the SMILES, hydrogens last, from a machine-learned potential, ±0.004 eV)

**CS(=O)(=O)[C@H]1C[C@H](CN)OC1=O**

conformer	shape	ΔE (eV)
1	C1-S2-C5-C6 -177°; C6-C7-C8-N9 -58°; C7-C8-N9-H22 -72°	0.000
2	C1-S2-C5-C6 180°; C6-C7-C8-N9 -57°; C7-C8-N9-H22 160°	0.025
3	C1-S2-C5-C6 -178°; C6-C7-C8-N9 -178°; C7-C8-N9-H22 -63°	0.051
4	C1-S2-C5-C6 -177°; C6-C7-C8-N9 178°; C7-C8-N9-H22 -178°	0.057
5	C1-S2-C5-C6 -177°; C6-C7-C8-N9 -60°; C7-C8-N9-H22 66°	0.071

**CS(=O)(=O)[C@H]1C[C@@H](CN)OC1=O**

conformer	shape	ΔE (eV)
1	C1-S2-C5-C6 179°; C6-C7-C8-N9 -180°; C7-C8-N9-H22 -66°	0.000
2	C1-S2-C5-C6 -179°; C6-C7-C8-N9 63°; C7-C8-N9-H22 -56°	0.007
3	C1-S2-C5-C6 -179°; C6-C7-C8-N9 -178°; C7-C8-N9-H22 176°	0.013
4	C1-S2-C5-C6 -180°; C6-C7-C8-N9 55°; C7-C8-N9-H22 -172°	0.026
5	C1-S2-C5-C6 -179°; C6-C7-C8-N9 179°; C7-C8-N9-H22 61°	0.037

**CS(=O)(=O)[C@H]1C[C@@H](F)OC1=O**

conformer	shape	ΔE (eV)
1	C1-S2-C5-C6 178°	0.000
2	C1-S2-C5-C6 -88°	0.044
3	C1-S2-C5-C6 66°	0.225

**CS(=O)(=O)[C@H]1C[C@@H](O)C(=O)O1**

conformer	shape	ΔE (eV)
1	C1-S2-C5-C6 -171°; C6-C7-O8-H19 54°; hydrogen bond O8-H···O3 1.93 Å	0.000
2	C1-S2-C5-C6 -172°; C6-C7-O8-H19 147°	0.078
3	C1-S2-C5-C6 -70°; C6-C7-O8-H19 151°	0.141
4	C1-S2-C5-C6 -68°; C6-C7-O8-H19 171°	0.158

**CS(=O)(=O)[C@H]1C[C@H](O)OC1=O**

conformer	shape	ΔE (eV)
1	C1-S2-C5-C6 -179°; C6-C7-O8-H19 -177°	0.000
2	C1-S2-C5-C6 -176°; C6-C7-O8-H19 172°	0.004
3	C1-S2-C5-C6 -175°; C6-C7-O8-H19 -53°	0.072
4	C1-S2-C5-C6 -178°; C6-C7-O8-H19 -49°	0.137
5	C1-S2-C5-C6 -82°; C6-C7-O8-H19 -176°	0.141

**CS(=O)(=O)[C@H]1C[C@@H](S(C)(=O)=O)C(=O)O1**

conformer	shape	ΔE (eV)
1	C1-S2-C5-C6 -70°; C6-C7-S8-C9 -179°	0.000
2	C1-S2-C5-C6 -171°; C6-C7-S8-C9 180°	0.056
3	C1-S2-C5-C6 -74°; C6-C7-S8-C9 -61°	0.201
4	C1-S2-C5-C6 61°; C6-C7-S8-C9 177°	0.221
5	C1-S2-C5-C6 -71°; C6-C7-S8-C9 80°	0.234